Distorted molecules: computed positions (Å) and forces (kJ/mol/Å, ±0.9); atoms in the order of the SMILES, hydrogens last

# COc1ccc(/C=C\C=N/c2ccccc2)cc1

Energy above the relaxed shape: 366.1 kJ/mol

Positions:
C1 1.208 5.777 1.080
O2 0.890 5.411 -0.249
C3 0.512 4.126 -0.461
C4 0.214 3.790 -1.785
C5 -0.183 2.506 -2.099
C6 -0.273 1.509 -1.115
C7 -0.677 0.155 -1.505
C8 -0.267 -1.008 -0.963
C9 0.805 -1.135 0.020
N10 1.103 -2.170 0.714
C11 0.087 -2.921 0.781
C12 0.806 -4.540 0.388
C13 0.008 -5.676 0.394
C14 -1.339 -5.590 0.735
C15 -1.883 -4.355 1.068
C16 -1.096 -3.210 1.043
C17 -0.001 1.870 0.203
C18 0.393 3.164 0.538
H19 0.345 5.660 1.738
H20 2.039 5.183 1.463
H21 1.495 6.822 1.041
H22 0.298 4.554 -2.544
H23 -0.413 2.256 -3.127
H24 -1.380 0.100 -2.329
H25 -0.705 -1.930 -1.326
H26 1.472 -0.283 0.125
H27 1.858 -4.598 0.150
H28 0.443 -6.634 0.143
H29 -1.953 -6.479 0.752
H30 -2.925 -4.280 1.346
H31 -1.514 -2.249 1.307
H32 -0.125 1.143 0.994
H33 0.588 3.404 1.572

Forces:
C1 1.0 0.2 -0.2
O2 -0.5 -0.7 -1.3
C3 0.3 -0.7 0.2
C4 -0.2 1.4 0.1
C5 0.0 0.0 -0.4
C6 -5.0 -7.7 2.2
C7 -0.2 14.4 -5.4
C8 4.6 4.6 28.5
C9 82.8 228.3 -86.3
N10 150.9 451.5 59.5
C11 642.0 -1175.4 -262.4
C12 -191.9 115.8 67.5
C13 184.4 134.5 -32.1
C14 -150.8 100.2 52.5
C15 9.2 -212.8 -49.4
C16 -619.1 304.9 210.0
C17 3.9 1.7 -2.3
C18 -0.7 -0.8 1.0
H19 -1.2 0.6 0.5
H20 0.7 0.0 0.2
H21 -0.4 -0.7 0.3
H22 -0.2 -0.2 0.3
H23 0.1 0.3 0.0
H24 4.8 -0.8 -2.0
H25 1.2 -1.2 1.3
H26 21.5 -3.8 -42.0
H27 7.2 20.9 -0.8
H28 5.5 -7.6 -0.1
H29 -3.6 3.8 3.1
H30 8.8 9.0 -0.1
H31 -154.2 21.3 56.5
H32 -0.8 -1.4 1.6
H33 0.0 0.3 -0.4

# COc1ccc([C@@H]2C(=O)NC(=O)[C@H]2SC)cc1

Energy above the relaxed shape: 345.4 kJ/mol

Positions:
C1 -0.748 4.310 -2.874
O2 -0.195 4.021 -1.588
C3 -0.478 2.691 -1.167
C4 0.125 2.401 0.071
C5 -0.103 1.163 0.560
C6 -0.550 0.128 -0.118
C7 -0.676 -1.341 0.310
C8 -1.532 -1.335 1.598
O9 -2.732 -1.171 1.746
N10 -0.691 -1.524 2.741
C11 0.662 -1.807 2.386
O12 1.486 -1.878 3.123
C13 0.685 -1.960 0.830
S14 0.799 -3.522 0.362
C15 2.455 -4.011 1.050
C16 -0.981 0.404 -1.444
C17 -0.947 1.615 -1.904
H18 -1.699 4.107 -3.059
H19 -0.109 3.735 -3.752
H20 -0.611 5.332 -2.974
H21 0.555 3.150 0.694
H22 0.427 0.928 1.630
H23 -1.200 -1.995 -0.370
H24 -1.000 -1.554 3.651
H25 1.444 -1.276 0.454
H26 2.452 -3.826 1.991
H27 3.179 -3.364 0.431
H28 2.638 -5.025 0.633
H29 -1.469 -0.376 -2.015
H30 -1.352 1.896 -2.981

Forces:
C1 586.5 -141.3 -124.8
O2 -193.1 -223.0 -59.8
C3 293.1 169.5 127.4
C4 -174.6 129.8 -125.8
C5 382.1 -59.7 593.9
C6 -199.8 -335.1 -371.5
C7 23.8 66.9 271.5
C8 -79.3 -20.7 230.9
O9 118.7 -9.9 -88.7
N10 117.1 -7.3 -455.8
C11 -870.7 126.6 -619.7
O12 790.2 -95.2 627.3
C13 -72.5 497.1 124.2
S14 73.4 -476.8 -116.4
C15 25.0 -1.2 -849.7
C16 -60.4 -416.1 223.5
C17 -137.6 556.8 -499.8
H18 -414.4 -124.6 -1.4
H19 -134.8 137.0 202.3
H20 40.2 185.9 -43.6
H21 29.0 47.9 3.6
H22 -149.5 60.7 -228.1
H23 5.7 17.2 -61.7
H24 -93.6 3.7 208.4
H25 50.8 -23.5 -3.3
H26 42.3 60.9 587.1
H27 -78.8 -71.2 135.7
H28 -27.2 45.9 100.4
H29 29.2 -8.1 -7.2
H30 79.1 -92.1 221.0

# C=C/C=C/COC(F)(F)F

Energy above the relaxed shape: 93.5 kJ/mol

Positions:
C1 0.669 -3.103 -1.989
C2 0.454 -1.785 -1.908
C3 0.038 -1.124 -0.683
C4 -0.198 0.190 -0.588
C5 -0.653 0.836 0.669
O6 0.298 1.876 0.989
C7 0.125 2.687 2.109
F8 0.947 3.495 2.257
F9 -0.026 1.814 3.189
F10 -1.174 3.195 2.018
H11 0.983 -3.567 -2.912
H12 0.536 -3.743 -1.128
H13 0.591 -1.160 -2.782
H14 -0.082 -1.750 0.196
H15 -0.075 0.833 -1.451
H16 -1.633 1.298 0.547
H17 -0.691 0.118 1.487

Forces:
C1 0.7 4.3 -3.0
C2 -1.4 -4.9 -0.1
C3 0.8 0.6 1.7
C4 6.7 8.3 0.3
C5 -8.5 36.5 53.5
O6 122.6 136.7 42.3
C7 -925.5 -939.2 -197.9
F8 590.6 580.6 106.0
F9 87.1 113.6 -22.9
F10 128.6 65.0 18.7
H11 -0.3 -0.1 0.3
H12 0.0 -1.1 1.3
H13 -0.3 0.2 0.1
H14 0.5 -0.3 -0.1
H15 0.4 -1.0 -0.4
H16 -0.3 -1.8 1.4
H17 -1.8 2.4 -1.2

# C=C(CO/C=C/N(C)C)C1CCC1

Energy above the relaxed shape: 527.1 kJ/mol

Positions:
C1 0.218 0.092 -2.457
C2 0.654 0.502 -1.300
C3 1.816 0.087 -0.494
O4 1.784 0.052 0.739
C5 0.961 -0.917 1.309
C6 0.337 -1.901 0.672
N7 -0.562 -3.008 1.171
C8 -1.802 -3.084 0.565
C9 -0.529 -2.858 2.708
C10 0.082 1.699 -0.699
C11 -1.081 2.482 -1.410
C12 -0.401 3.834 -0.541
C13 0.887 2.998 -0.494
H14 -0.564 0.588 -2.918
H15 0.811 -0.824 -2.935
H16 2.758 0.641 -0.789
H17 2.183 -0.936 -0.973
H18 1.054 -0.753 2.496
H19 0.285 -1.924 -0.547
H20 -2.266 -3.982 1.114
H21 -2.436 -2.258 0.813
H22 -1.758 -3.097 -0.399
H23 -1.069 -3.806 3.051
H24 -1.052 -2.059 3.033
H25 0.559 -3.026 2.960
H26 -0.399 1.435 0.294
H27 -2.016 2.305 -1.239
H28 -0.729 2.659 -2.367
H29 -0.925 3.968 0.223
H30 -0.380 4.883 -1.174
H31 1.368 3.174 0.521
H32 1.499 3.149 -1.228

Forces:
C1 287.8 -384.7 -127.1
C2 13.6 197.5 138.1
C3 430.0 -258.3 -1009.1
O4 -154.4 -81.1 832.3
C5 95.4 96.1 368.1
C6 -261.7 -201.6 -380.0
N7 543.4 311.4 260.1
C8 -245.8 -105.4 639.4
C9 116.0 -593.5 -285.9
C10 -303.6 92.6 192.9
C11 714.2 304.7 205.8
C12 274.3 -36.4 -999.6
C13 -339.6 -36.6 615.4
H14 -118.8 51.3 -110.8
H15 -168.7 189.1 69.4
H16 -116.2 35.5 8.5
H17 -72.8 95.7 74.5
H18 -54.5 -68.6 -291.0
H19 42.6 24.1 312.2
H20 14.5 89.1 -154.9
H21 -68.6 85.9 28.5
H22 37.1 -83.1 -563.4
H23 59.1 121.2 -8.7
H24 -111.2 288.7 118.7
H25 -136.2 82.3 13.2
H26 84.1 8.8 -66.7
H27 -516.7 -128.3 64.0
H28 -21.7 25.9 -213.6
H29 -367.8 90.2 664.8
H30 3.2 -255.6 144.9
H31 0.6 -69.1 -129.7
H32 342.0 112.4 -410.3

# CN(CC(N)=O)C(=O)CCl

Energy above the relaxed shape: 105.3 kJ/mol

Positions:
C1 -0.460 1.703 0.241
N2 -0.422 0.227 0.184
C3 -1.027 -0.391 -0.917
C4 -0.060 -0.413 -2.068
N5 0.759 -1.554 -1.971
O6 -0.117 0.306 -3.069
C7 0.185 -0.614 1.082
O8 0.409 -1.771 0.822
C9 0.871 0.090 2.307
Cl10 -0.383 0.792 3.341
H11 0.183 2.033 1.002
H12 -0.178 2.161 -0.666
H13 -1.528 2.092 0.436
H14 -1.433 -1.346 -0.668
H15 -1.950 0.219 -1.284
H16 0.851 -2.009 -1.118
H17 1.549 -1.608 -2.693
H18 1.546 0.777 2.129
H19 1.222 -0.756 2.870

Forces:
C1 -250.8 -76.3 71.2
N2 14.4 79.2 167.3
C3 -259.7 196.2 -207.2
C4 32.4 -221.1 -182.5
N5 110.3 241.5 -379.2
O6 34.4 -52.7 160.7
C7 158.8 300.0 -48.8
O8 -34.0 -109.8 51.5
C9 -447.9 -461.6 60.0
Cl10 -31.0 39.2 34.4
H11 59.2 50.2 90.8
H12 54.8 0.8 -123.2
H13 147.1 -75.9 -1.8
H14 22.9 -77.5 12.3
H15 154.4 -71.1 70.9
H16 18.6 -75.4 159.9
H17 -171.0 5.0 166.8
H18 324.9 311.9 -118.4
H19 62.2 -2.8 15.2

# CC(=O)OCC(=O)/N=C\[S@@](C)=O

Energy above the relaxed shape: 117.3 kJ/mol

Positions:
C1 1.846 0.841 -2.391
C2 0.631 0.701 -1.529
O3 0.435 1.293 -0.498
O4 -0.221 -0.199 -2.049
C5 -1.421 -0.459 -1.315
C6 -1.263 -1.625 -0.355
O7 -2.084 -2.497 -0.251
N8 0.027 -1.663 0.423
C9 0.259 -1.310 1.444
S10 -0.928 -0.470 2.523
C11 0.121 0.978 2.752
O12 -2.066 -0.078 1.666
H13 1.560 0.934 -3.435
H14 2.421 1.703 -2.072
H15 2.450 -0.060 -2.292
H16 -2.176 -0.730 -2.043
H17 -1.719 0.415 -0.741
H18 1.243 -1.477 1.880
H19 0.304 1.433 1.781
H20 -0.432 1.647 3.404
H21 1.046 0.670 3.238

Forces:
C1 2.6 0.6 -3.5
C2 4.2 5.5 5.2
O3 -1.8 -2.2 -0.9
O4 -5.5 -5.9 -2.3
C5 34.2 -10.0 1.6
C6 54.6 -9.4 128.2
O7 75.2 31.6 -7.2
N8 -516.2 -520.5 -1639.7
C9 357.1 467.9 1393.3
S10 -12.3 32.5 90.5
C11 -8.7 -1.0 0.3
O12 -6.4 -3.2 -28.9
H13 -0.1 0.0 -0.1
H14 -0.9 -0.7 0.8
H15 -0.2 -0.5 0.3
H16 -0.7 -3.2 0.5
H17 0.0 -1.7 5.0
H18 20.3 17.7 56.2
H19 1.1 0.6 1.6
H20 2.9 2.3 -0.7
H21 0.7 -0.5 -0.2